Conformers (computed, isolated molecules, atoms numbered as in the SMILES, hydrogens last, ±0.4 kJ/mol)

COC(=O)[C@H]1OCCCC[C@H]2CN[C@@H](C)C[C@H]21

conformer	shape	ΔE (kJ/mol)
1	C1-O2-C3-O4 0°; O2-C3-C5-O6 12°; C10 on C11 axial; C15 on C14 equatorial; C5 on C17 equatorial	0.00
2	C1-O2-C3-O4 1°; O2-C3-C5-O6 21°; C10 on C11 axial; C15 on C14 equatorial; C5 on C17 equatorial	4.27
3	C1-O2-C3-O4 -1°; O2-C3-C5-O6 162°; C10 on C11 axial; C15 on C14 equatorial; C5 on C17 equatorial	14.87
4	C1-O2-C3-O4 0°; O2-C3-C5-O6 -23°; C10 on C11 axial; C15 on C14 equatorial; C5 on C17 equatorial	17.56

O=Cc1cccc2ccc(C(F)(F)F)cc12

conformer	shape	ΔE (kJ/mol)
1	O1-C2-C3-C4 180°; C9-C10-C11-F12 -180°	0.00
2	O1-C2-C3-C4 0°; C9-C10-C11-F12 -180°	7.41

C[C@H]1CCN[C@]2(N(C)C)CCN[C@H](CCc3ccccn3)[C@H]2C1

conformer	shape	ΔE (kJ/mol)
1	N5-C6-N7-C8 76°; N12-C13-C14-C15 -79°; C13-C14-C15-C16 61°; C14-C15-C16-C17 72°; N5 on C6 equatorial; N7 on C6 axial; C14 on C13 equatorial; C23 on C22 equatorial	0.00
2	N5-C6-N7-C8 165°; N12-C13-C14-C15 64°; C13-C14-C15-C16 -174°; C14-C15-C16-C17 -110°; N5 on C6 equatorial; N7 on C6 axial; C14 on C13 equatorial; C23 on C22 equatorial	3.23
3	N5-C6-N7-C8 -73°; N12-C13-C14-C15 -60°; C13-C14-C15-C16 -167°; C14-C15-C16-C17 -108°; N5 on C6 equatorial; N7 on C6 axial; C14 on C13 equatorial; C23 on C22 equatorial	8.60
4	N5-C6-N7-C8 77°; N12-C13-C14-C15 57°; C13-C14-C15-C16 59°; C14-C15-C16-C17 38°; N5 on C6 equatorial; N7 on C6 axial; C14 on C13 equatorial; C23 on C22 equatorial	9.23
5	N5-C6-N7-C8 76°; N12-C13-C14-C15 137°; C13-C14-C15-C16 172°; C14-C15-C16-C17 -102°; N5 on C6 equatorial; N7 on C6 axial; C14 on C13 equatorial; C23 on C22 equatorial	10.07